## Bond dissociation enthalpies, computed (isolated molecules, 298.15 K, some bonds left out, ±2 kJ/mol)

### CNC1CCCNCN1

bond: radicals formed, bond dissociation enthalpy (kJ/mol)
C-H: CNC1C[CH]CNCN1 + [H], 410.8
C-H: CNC1[CH]CCNCN1 + [H], 409.3
N-H: C[N]C1CCCNCN1 + [H], 402.7
N-H: CNC1CCCNC[N]1 + [H], 394.9
N-H: CNC1CCC[N]CN1 + [H], 393.8
C-H: [CH2]NC1CCCNCN1 + [H], 390.1
C-H: CNC1CC[CH]NCN1 + [H], 383.6
C-H: CNC1CCCN[CH]N1 + [H], 382.1
C-H: CN[C]1CCCNCN1 + [H], 379.7
C-N: [CH3] + [NH]C1CCCNCN1, 348.2
C-N: C[NH] + [CH]1CCCNCN1, 323.5

### CNC1CCCOC1O

C-O: CNC1[CH]OCCC1 + [OH], 422.2
C-H: CNC1C[CH]COC1O + [H], 417.0
C-H: CNC1[CH]CCOC1O + [H], 414.4
C-H: CNC1CC[CH]OC1O + [H], 403.0
N-H: C[N]C1CCCOC1O + [H], 401.8
C-H: CNC1CCCO[C]1O + [H], 395.5
C-H: CN[C]1CCCOC1O + [H], 389.9
C-H: [CH2]NC1CCCOC1O + [H], 385.7
C-N: C[NH] + OC1[CH]CCCO1, 357.1
C-N: [CH3] + [NH]C1CCCOC1O, 345.8